**Computed conformers (gas phase, atoms numbered as in the SMILES, hydrogens last, machine-learned potential, ±0.1 kcal/mol)**

**O=C[C@@H]1C(=O)OC[C@@H]1c1ccco1**

conformer: shape, relative energy (kcal/mol)
1: O1-C2-C3-C4 -159°; C7-C8-C9-C10 122°, 0.00
2: O1-C2-C3-C4 84°; C7-C8-C9-C10 -8°, 0.43
3: O1-C2-C3-C4 -132°; C7-C8-C9-C10 127°, 0.83
4: O1-C2-C3-C4 -123°; C7-C8-C9-C10 -7°, 1.53
5: O1-C2-C3-C4 93°; C7-C8-C9-C10 -154°, 1.54

**O=C[C@@H]1C(=O)OC[C@H]1c1ccco1**

1: O1-C2-C3-C4 122°; C7-C8-C9-C10 -123°, 0.00
2: O1-C2-C3-C4 114°; C7-C8-C9-C10 10°, 0.99
3: O1-C2-C3-C4 129°; C7-C8-C9-C10 179°, 1.58

**O=C[C@@H]1COC(=O)[C@@H]1C(=O)O**

1: O1-C2-C3-C4 2°; C6-C8-C9-O10 -155°; C8-C9-O11-H17 -10°; hydrogen bond O11-H···O7 1.79 Å, 0.00
2: O1-C2-C3-C4 141°; C6-C8-C9-O10 -72°; C8-C9-O11-H17 -178°, 1.74
3: O1-C2-C3-C4 -3°; C6-C8-C9-O10 139°; C8-C9-O11-H17 -178°, 2.61